Computed reaction thermochemistry (isolated molecules, 298.15 K, from a machine-learned potential, ±0.6 kcal/mol)

reaction	ΔH (kcal/mol)
C=Cc1c[nH]c(F)n1 + BrBr (bromine) → Fc1nc(C(Br)CBr)c[nH]1	-26.1
C=Cc1c[nH]c(F)n1 + O (water) → OCCc1c[nH]c(F)n1	-8.3
C=Cc1c[nH]c(O)n1 + C=CC=C (1,3-butadiene) → Oc1nc(C2CC=CCC2)c[nH]1	-36.9
C=Cc1c[nH]c(O)n1 + O (water) → OCCc1c[nH]c(O)n1	-8.3
C=Cc1c[nH]cn1 + Br (hydrogen bromide) → CC(Br)c1c[nH]cn1	-15.8
C=Cc1c[nH]cn1 + O (water) → CC(O)c1c[nH]cn1	-10.1
C=Cc1nc(C)c[nH]1 + O (water) → Cc1c[nH]c(C(C)O)n1	-10.4
C=Cc1nc(C)c[nH]1 + BrBr (bromine) → Cc1c[nH]c(C(Br)CBr)n1	-25.7
C=Cc1nc(N)c[nH]1 + ClCl (chlorine) → C=Cc1nc(N)c(Cl)[nH]1 + Cl (hydrogen chloride)	-26.8
C=Cc1nc(N)c[nH]1 + [H][H] (hydrogen) → CCc1nc(N)c[nH]1	-27.7